# Conformers of C=C(/C=C\C#CC)C(C)=O (computed, gas phase, atoms numbered as in the SMILES, hydrogens last, from a machine-learned potential, ±0.4 kJ/mol)

| conformer | shape | energy above the lowest (kJ/mol) |
| --- | --- | --- |
| 1 | C1-C2-C3-C4 -18°; C1-C2-C8-C9 5° | 0.00 |
| 2 | C1-C2-C3-C4 -18°; C1-C2-C8-C9 4° | 0.14 |
| 3 | C1-C2-C3-C4 155°; C1-C2-C8-C9 124° | 5.83 |
| 4 | C1-C2-C3-C4 -33°; C1-C2-C8-C9 177° | 7.76 |